# Calculated enthalpies of homolysis (gas phase, 298.15 K, from a machine-learned potential, ±0.02 eV)

## CN(C)C1CN(C(C)(C)C)CCO1

bond,radicals formed,enthalpy of homolysis (eV)
C-N,CN(C)C1C[N]CCO1 + C[C](C)C,3.290
C-N,[CH3] + C[N]C1CN(C(C)(C)C)CCO1,3.438
C-C,C[C](C)N1CCOC(N(C)C)C1 + [CH3],3.521
C-N,C[N]C + CC(C)(C)N1C[CH]OCC1,3.542
C-H,CN(C)C1[CH]N(C(C)(C)C)CCO1 + [H],3.937
C-H,CN(C)C1CN(C(C)(C)C)[CH]CO1 + [H],3.998
C-H,[CH2]N(C)C1CN(C(C)(C)C)CCO1 + [H],4.065
C-H,CN(C)[C]1CN(C(C)(C)C)CCO1 + [H],4.093
C-H,CN(C)C1CN(C(C)(C)C)C[CH]O1 + [H],4.196
C-H,[CH2]C(C)(C)N1CCOC(N(C)C)C1 + [H],4.419

## C#CN1CCC(S(C)(=O)=O)C1

bond,radicals formed,enthalpy of homolysis (eV)
C-S,C#CN1C[CH]CC1 + C[S](=O)=O,3.032
C-S,C#CN1CCC([S](=O)=O)C1 + [CH3],3.129
C-H,C#CN1[CH]C(S(C)(=O)=O)CC1 + [H],3.859
C-H,C#CN1[CH]CC(S(C)(=O)=O)C1 + [H],3.975
C-H,C#CN1C[CH]C(S(C)(=O)=O)C1 + [H],4.193
C-H,C#CN1CC[C](S(C)(=O)=O)C1 + [H],4.244
C-H,C#CN1CCC(S([CH2])(=O)=O)C1 + [H],4.536
C-N,[C]#C + CS(=O)(=O)C1CC[N]C1,4.875
C-H,[C]#CN1CCC(S(C)(=O)=O)C1 + [H],4.963

## NC(C(=O)NCCc1ccccc1)C(F)(F)F

bond,radicals formed,enthalpy of homolysis (eV)
C-C,[CH2]NC(=O)C(N)C(F)(F)F + [CH2]c1ccccc1,3.150
C-C,N[CH]C(F)(F)F + O=[C]NCCc1ccccc1,3.430
C-C,N[CH]C(=O)NCCc1ccccc1 + F[C](F)F,3.483
C-H,N[C](C(=O)NCCc1ccccc1)C(F)(F)F + [H],3.592
C-N,[NH2] + O=C([CH]C(F)(F)F)NCCc1ccccc1,3.744
C-H,NC(C(=O)NC[CH]c1ccccc1)C(F)(F)F + [H],3.946
C-H,NC(C(=O)N[CH]Cc1ccccc1)C(F)(F)F + [H],4.069
C-N,[NH]C(=O)C(N)C(F)(F)F + [CH2]Cc1ccccc1,4.365
C-N,NC([C]=O)C(F)(F)F + [NH]CCc1ccccc1,4.378
N-H,[NH]C(C(=O)NCCc1ccccc1)C(F)(F)F + [H],4.446
C-C,[CH2]CNC(=O)C(N)C(F)(F)F + [c]1ccccc1,4.551
N-H,NC(C(=O)[N]CCc1ccccc1)C(F)(F)F + [H],4.773
C-H,NC(C(=O)NCCc1[c]cccc1)C(F)(F)F + [H],4.868
C-H,NC(C(=O)NCCc1c[c]ccc1)C(F)(F)F + [H],4.881
C-H,NC(C(=O)NCCc1cc[c]cc1)C(F)(F)F + [H],4.898
C-F,NC([C](F)F)C(=O)NCCc1ccccc1 + [F],5.468

## O=[N+]([O-])c1ccc(C(F)(F)F)cc1

bond,radicals formed,enthalpy of homolysis (eV)
C-N,O=[N+][O-] + FC(F)(F)c1cc[c]cc1,3.123
C-C,O=[N+]([O-])c1cc[c]cc1 + F[C](F)F,4.737
C-H,O=[N+]([O-])c1c[c]c(C(F)(F)F)cc1 + [H],4.987
C-H,O=[N+]([O-])c1[c]cc(C(F)(F)F)cc1 + [H],5.040
C-F,O=[N+]([O-])c1ccc([C](F)F)cc1 + [F],5.058